Heats of reaction (computed, isolated molecules, 298.15 K, from a machine-learned potential, ±0.03 eV):

reaction,ΔH (eV),Gibbs energy of reaction (eV)
CC(=O)NC1CC(C(N)=O)CO1 + C (methane) ⇌ CC (ethane) + NC(=O)C1COC(NC=O)C1,0.470,0.415
CC(=O)NC1CC(C2CC2)CO1 + ClCl (chlorine) ⇌ O=C(CCl)NC1CC(C2CC2)CO1 + Cl (hydrogen chloride),-1.172,-1.114
CC(=O)NC1CC(C=O)CO1 + O (water) ⇌ CC(=O)NC1CC(C(O)O)CO1,-0.331,0.199
CC(=O)NC1CC(Cl)CO1 ⇌ CC(=O)NC1C=CCO1 + Cl (hydrogen chloride),0.660,0.183
CC(=O)NC1CC(N)CO1 + O (water) ⇌ CC(=O)O (acetic acid) + NC1COC(N)C1,0.148,0.103
CC(=O)NC1CC(O)CO1 ⇌ CC(=O)NC1C=CCO1 + O (water),0.565,0.037